Reaction enthalpies from bond strengths (calculated, isolated molecules, 298.15 K, bond dissociation enthalpies in kcal/mol, from a machine-learned potential, ±0.5 kcal/mol):

C#CCCOP(=O)(O)O + water, O -> O=P(O)(O)OCO + propyne, C#CC; broken C-C in C#CCCOP(=O)(O)O 80.2, O-H in water, O 118.6; formed C-O in O=P(O)(O)OCO 102.5, C-H in propyne, C#CC 91.5; ΔH 198.8 - 194.0 = 4.8 kcal/mol